## Bond dissociation enthalpy by substituent, computed (gas phase, 298.15 K, ±0.03 eV)

substituent: molecule; product; bond dissociation enthalpy (eV)
- acetyl: CC(=O)Cc1cccc(OC(C)=O)c1; CC(=O)Cc1[c]ccc(OC(C)=O)c1 + [H]; 4.938
- 2-oxopropyl: CC(=O)CCc1cccc(OC(C)=O)c1; CC(=O)CCc1[c]ccc(OC(C)=O)c1 + [H]; 4.932
- 2-hydroxyethyl: CC(=O)Oc1cccc(CCCO)c1; CC(=O)Oc1cc[c]c(CCCO)c1 + [H]; 4.909
- hydroxymethyl: CC(=O)Oc1cccc(CCO)c1; CC(=O)Oc1cc[c]c(CCO)c1 + [H]; 4.913
- benzyl: CC(=O)Oc1cccc(CCc2ccccc2)c1; CC(=O)Oc1cc[c]c(CCc2ccccc2)c1 + [H]; 4.907
- hydroxy: CC(=O)Oc1cccc(CO)c1; CC(=O)Oc1cc[c]c(CO)c1 + [H]; 4.905
- carboxymethyl: CC(=O)Oc1cccc(CCC(=O)O)c1; CC(=O)Oc1cc[c]c(CCC(=O)O)c1 + [H]; 4.915
- ethyl: CCCc1cccc(OC(C)=O)c1; CCCc1[c]ccc(OC(C)=O)c1 + [H]; 4.907
- cyanomethyl: CC(=O)Oc1cccc(CCC#N)c1; CC(=O)Oc1cc[c]c(CCC#N)c1 + [H]; 4.914
- H: CC(=O)Oc1cccc(C)c1; CC(=O)Oc1cc[c]c(C)c1 + [H]; 4.910
- propynyl: CC#CCc1cccc(OC(C)=O)c1; CC#CCc1[c]ccc(OC(C)=O)c1 + [H]; 4.922
- 2-thienyl: CC(=O)Oc1cccc(Cc2cccs2)c1; CC(=O)Oc1cc[c]c(Cc2cccs2)c1 + [H]; 4.923
- amino: CC(=O)Oc1cccc(CN)c1; CC(=O)Oc1cc[c]c(CN)c1 + [H]; 4.909